**Geometry (computed, isolated molecules, Å, at the energy minimum)**

26
C10H11F3S2
H -2.5369 2.1605 0.7768
H -0.1463 -0.8028 2.8068
C 2.4394 1.1332 -0.4585
H 2.1634 1.6607 0.4530
C 0.0077 0.9834 -1.1449
H -0.2741 2.7708 0.0118
H -0.2128 -0.4518 1.0705
C -0.0900 -2.5155 1.5775
C 0.2573 -1.0701 1.8303
S 2.0328 -0.7375 1.9172
F 0.3850 -3.3203 2.5322
C -0.7145 1.8331 -0.3046
H 3.4158 1.4925 -0.7819
C -1.8571 -0.5617 -1.1190
C -0.5788 -0.2156 -1.5471
H 1.6896 0.7531 -2.4382
H -3.5551 0.0186 0.0601
H -0.0244 -0.8894 -2.1867
S 2.6490 -0.6250 -0.0135
C -2.5653 0.2894 -0.2785
C -1.9909 1.4910 0.1271
H -2.2921 -1.5006 -1.4312
F 0.3751 -2.9610 0.4098
H 1.4419 2.3926 -1.8633
C 1.4049 1.3420 -1.5653
F -1.4235 -2.6695 1.5596

Structure: FC(F)(F)CSSCCc1ccccc1